**Enthalpies of isomers, computed (gas phase, 298.15 K, machine-learned potential, ±3 kJ/mol)**

C13H11NO2

isomer: enthalpy above the lowest of these (kJ/mol)
O=Cc1cccc(OCc2cccnc2)c1: 0.0
O=C(C[C@@H]1CO1)c1ccc2cccnc2c1: 33.1
CC(=O)c1cc(/C=N/O)c2ccccc2c1: 39.2
N#CCOc1cccc(Cc2ccco2)c1: 67.5
O/N=C/c1cccc(Oc2ccccc2)c1: 105.7

C9H11NO3S

CS(=O)(=O)CC(=O)c1cccc(N)c1: 0.0
CS(=O)(=O)/C=C(\O)Cc1ccncc1: 49.6